Computed geometry (gas phase, Å, at the energy minimum):

O=Cn1nnnc1Oc1ccccc1, C8H6N4O2:

20
O=Cn1nnnc1Oc1ccccc1
O -1.025 1.426 3.294
N -3.371 1.248 -0.442
H 2.072 -0.085 1.374
C 0.599 -0.307 -0.153
H 3.323 -2.008 -2.258
H 1.038 -1.734 -3.160
C 1.276 -1.376 -2.169
N -2.161 0.652 -0.709
O -0.286 0.309 0.738
N -3.445 1.649 0.764
C 0.273 -0.761 -1.420
N -2.257 1.328 1.357
C 1.874 -0.453 0.378
H -2.925 2.152 3.126
C 2.558 -1.531 -1.663
C -1.491 0.714 0.410
H 3.850 -1.182 0.022
C 2.855 -1.067 -0.384
H -0.720 -0.635 -1.817
C -2.039 1.661 2.711

Rotational constants (GHz): 1.577, 0.437, 0.343

O=Cn1nnnc1S(=O)(=O)NB(O)O, C2H4BN5O5S:

18
O=Cn1nnnc1S(=O)(=O)NB(O)O
H 1.646 1.357 -3.823
N -1.065 -1.100 -0.802
C -0.732 -0.587 0.348
O 0.993 1.599 -3.164
H 2.506 0.146 -0.767
O 2.385 0.364 -1.697
N 0.331 1.500 -0.896
O -1.584 -1.975 3.533
S 0.229 0.884 0.568
N -1.868 -2.400 0.771
B 1.292 1.111 -1.939
O -0.547 1.727 1.407
H -0.541 -0.300 3.030
N -1.777 -2.236 -0.493
O 1.522 0.432 0.970
H -0.477 2.042 -1.168
N -1.210 -1.363 1.350
C -1.103 -1.202 2.771

Rotational constants (GHz): 1.206, 0.432, 0.367

O=S(=O)(C#C[C@H]1CNCN1)Nc1cc[nH]n1, C8H11N5O2S:

27
O=S(=O)(C#C[C@H]1CNCN1)Nc1cc[nH]n1
C -0.915 1.829 0.197
H 2.976 -2.141 2.000
H -3.085 -0.111 -1.254
S 2.910 0.021 -0.704
N 0.166 -2.040 0.262
C -1.510 2.691 -0.959
H 0.686 -2.846 3.371
H -1.236 -0.183 0.031
C 1.962 -2.191 1.652
H -1.593 1.255 -2.382
H -0.942 2.374 1.140
H -0.749 3.224 -1.521
H -1.176 -2.623 1.669
C 0.829 -2.541 2.350
H -3.682 1.306 -0.372
C 0.455 1.416 -0.087
H 1.746 -1.618 -1.632
H -2.209 3.411 -0.534
N -1.793 0.636 0.251
C -2.799 0.838 -0.809
O 3.768 0.071 0.424
O 3.372 0.285 -2.018
N 2.232 -1.480 -0.754
N -2.250 1.757 -1.795
C 1.557 1.008 -0.376
N -0.205 -2.451 1.487
C 1.484 -1.897 0.364

Rotational constants (GHz): 0.654, 0.384, 0.276

O=S(=O)(/C(=C\c1ccns1)c1ccccc1)c1nccnn1, C14H10N4O2S2:

32
O=S(=O)(/C(=C\c1ccns1)c1ccccc1)c1nccnn1
H 1.710 -1.253 2.732
N -1.020 -0.410 -2.907
C 3.190 1.737 3.329
H -2.819 -3.772 -1.854
N -3.663 -2.095 -0.992
C 1.517 0.482 1.486
C -1.428 -2.609 -0.580
O 1.232 -1.623 -1.547
H -3.496 1.793 -3.375
C -2.120 0.116 -3.423
C 2.724 2.435 2.218
C 1.988 -0.216 2.599
H 3.007 3.467 2.070
H 1.533 2.354 0.432
O 2.046 0.717 -1.414
N -0.856 1.531 -1.519
S -3.162 -0.897 0.016
H -0.514 -3.167 -0.689
C -0.466 0.346 -1.964
C 2.822 0.410 3.519
C 0.584 -0.193 0.561
H -0.809 -0.614 2.031
C -2.594 1.351 -2.977
C -1.549 -1.464 0.167
C -2.656 -2.920 -1.210
S 1.036 -0.261 -1.165
C -0.562 -0.753 0.984
H 3.840 2.225 4.040
N -1.962 2.056 -2.047
H 3.186 -0.139 4.375
C 1.895 1.814 1.294
H -2.634 -0.446 -4.191

Rotational constants (GHz): 0.463, 0.193, 0.172

O=S(=O)(/C(=C/c1cn[nH]n1)c1ccc(Br)o1)c1ccnnc1, C12H8BrN5O3S:

30
O=S(=O)(/C(=C/c1cn[nH]n1)c1ccc(Br)o1)c1ccnnc1
C 4.114 -0.511 -0.502
N -3.775 -1.596 -2.566
C 2.663 0.607 1.411
H -0.925 1.316 2.636
N -2.748 -2.184 -1.996
S 0.774 -1.397 1.525
O 0.876 -2.799 1.262
Br -0.681 3.924 -1.709
H -3.026 0.860 -0.820
C -3.080 -0.095 -1.308
C -0.730 2.726 -0.302
C 2.240 -0.623 0.909
C -0.904 2.903 1.032
N 4.472 0.673 -0.009
H 4.766 -0.900 -1.271
O -0.565 1.423 -0.617
C -2.266 -1.238 -1.175
H 2.723 -2.179 -0.496
H -4.340 -2.069 -3.248
C -0.840 1.593 1.600
H -1.053 3.840 1.535
H -0.823 -2.596 -0.343
N 3.746 1.234 0.958
C -1.134 -1.559 -0.332
C -0.475 -0.713 0.478
C -0.645 0.729 0.568
N -4.033 -0.350 -2.197
H 2.124 1.101 2.205
O 0.556 -0.901 2.850
C 2.989 -1.217 -0.081

Rotational constants (GHz): 0.235, 0.186, 0.125

O=S(=O)(/C(=C\c1cn[nH]n1)c1ccc(Br)o1)c1ccnnc1, C12H8BrN5O3S:

30
O=S(=O)(/C(=C\c1cn[nH]n1)c1ccc(Br)o1)c1ccnnc1
O -2.112 0.468 -1.426
H -1.689 -0.111 -4.617
C -2.582 0.182 -2.660
N 0.303 2.497 4.096
C -1.582 0.101 -3.570
O 2.253 0.804 0.940
H 0.621 0.414 -3.223
C 1.050 -1.939 1.221
C -0.699 1.534 0.694
N -0.990 2.716 3.908
H 1.325 -4.390 -1.570
Br -4.411 -0.036 -2.812
H 0.966 -1.301 2.091
S 1.618 0.320 -0.244
C 1.362 -1.417 -0.034
H 1.724 -1.942 -2.085
C -0.748 0.584 -1.545
C 1.474 -2.287 -1.093
C -0.381 0.363 -2.840
N -1.473 2.415 2.729
H 1.727 1.735 2.767
C 0.703 2.001 2.930
N 0.950 -4.088 0.409
O 2.229 0.512 -1.523
C 1.256 -3.633 -0.802
H -1.570 3.099 4.632
N 0.848 -3.236 1.431
H -1.727 1.781 0.450
C -0.405 1.938 2.056
C -0.040 0.917 -0.312

Rotational constants (GHz): 0.245, 0.148, 0.113